Calculated electron affinities of radicals (isolated molecules, 298.15 K, from a machine-learned potential, ±1.8 kJ/mol)

| radical | anion | electron affinity (kJ/mol) |
| --- | --- | --- |
| CC(=O)[CH]C=C=O | CC(=O)[CH-]C=C=O | 160 |
| [CH2]C(=O)C=C=O | [CH2-]C(=O)C=C=O | 197 |
| [CH2]C(=O)CC=C=O | [CH2-]C(=O)CC=C=O | 208 |
| [CH2]C(=O)OC=C=O | [CH2-]C(=O)OC=C=O | 213 |
| [O]C=C=Cc1ccc(Cl)cc1 | [O-]C=C=Cc1ccc(Cl)cc1 | 234 |
| [O]B(O)C=C=CC1CC1 | [O-]B(O)C=C=CC1CC1 | 313 |